# Isomers, calculated (isolated molecules, 298.15 K)

## C10H16O4 (±3 kJ/mol)

isomer	relative enthalpy (kJ/mol)
COC(=O)[C@@H]1CC[C@@H](CC(=O)O)CC1	0.0
COC(=O)[C@@H]1CC[C@@H](C(=O)OC)CC1	46.2

## C10H16O3S (±1 kJ/mol)

isomer	relative enthalpy (kJ/mol)
C=C/C=C(\C(=O)C(C)(C)C)S(C)(=O)=O	0.0
C=C/C=C(/C(=O)C(C)(C)C)S(C)(=O)=O	11.1

## C11H15NO (±1 kJ/mol)

isomer	relative enthalpy (kJ/mol)
CC(C)C/N=C/Oc1ccccc1	0.0
CC(C)C/N=C\Oc1ccccc1	2.5

## C15H16N2O (±3 kJ/mol)

isomer	relative enthalpy (kJ/mol)
NC(=O)c1cccc(N)c1CCc1ccccc1	0.0
CC(C)c1ccc(C(=O)Nc2ccccc2)nc1	20.8
Nc1ccc2cc(C(=O)C3CCCC3)ccc2n1	24.4
CC(=O)Nc1ccc([C@H](C)c2ccccn2)cc1	39.0
CC(C)c1ccccc1NC(=O)c1ccncc1	57.8
CC(C)c1ccnc(CC(=O)c2ccccc2)n1	72.1
CC(=O)c1ccccc1Nc1ccc(CN)cc1	81.7
C#CCCOc1ccnc2c(C(C)C)cncc12	278.3